**Acidities (calculated, isolated molecules, 298.15 K, machine-learned potential, ±0.5 kcal/mol)**

CC(=O)OCC(=O)c1ccc(C(F)(F)F)cc1:

ion formed: atom, deprotonation enthalpy (kcal/mol)
CC(=O)O[CH-]C(=O)c1ccc(C(F)(F)F)cc1: C, 345.2
[CH2-]C(=O)OCC(=O)c1ccc(C(F)(F)F)cc1: C, 356.6

CC(=O)OCC(=O)c1ccc(C)cc1:

CC(=O)O[CH-]C(=O)c1ccc(C)cc1: C, 353.6
[CH2-]C(=O)OCC(=O)c1ccc(C)cc1: C, 362.3

CC(=O)[Si](C)(C)C:

[CH2-]C(=O)[Si](C)(C)C: C, 360.1

CC(=O)c1ccncc1:

[CH2-]C(=O)c1ccncc1: C, 355.6

CC(C)(C)C(=O)CC(F)(F)F:

CC(C)(C)C(=O)[CH-]C(F)(F)F: C, 346.9

CC(C)(C)C(=O)COC(F)(F)F:

CC(C)(C)C(=O)[CH-]OC(F)(F)F: C, 351.1

CC(C)(C)CC(=O)CC(=O)O:

CC(C)(C)CC(=O)[CH-]C(=O)O: C, 328.8
CC(C)(C)CC(=O)CC(=O)[O-]: O, 334.8

CC(C)(C)CC(=O)CN:

CC(C)(C)[CH-]C(=O)CN: C, 359.6
CC(C)(C)CC(=O)[CH-]N: C, 361.9
CC(C)(C)CC(=O)C[NH-]: N, 383.9